# Acidities, calculated (gas phase, 298.15 K, from a machine-learned potential, ±0.03 eV)

## C[Si](C)(C)C(O)Cc1ccc([N+](=O)[O-])cc1

ion formed: atom; deprotonation enthalpy (eV)
C[Si](C)(C)C([O-])Cc1ccc([N+](=O)[O-])cc1: O; 15.464

## C[Si](C)(C)C(O)Cc1ccco1

C[Si](C)(C)C([O-])Cc1ccco1: O; 15.894